# Geometry, calculated (gas phase, Å, at the energy minimum)

## CS[C@@]12C[C@@H](OC(F)(F)F)[C@@H](Br)[C@@H]1[C@@H](Cl)C[C@@H](Cl)N2, C10H13BrCl2F3NOS

32
CS[C@@]12C[C@@H](OC(F)(F)F)[C@@H](Br)[C@@H]1[C@@H](Cl)C[C@@H](Cl)N2
C -2.800 0.226 2.166
S -1.645 -1.077 1.715
C -0.623 -0.196 0.480
C 0.168 0.973 1.080
C 1.443 0.966 0.262
O 2.410 1.822 0.864
C 3.326 2.337 0.033
F 2.782 3.154 -0.880
F 3.988 1.396 -0.651
F 4.191 3.030 0.744
C 1.821 -0.514 0.191
Br 2.673 -1.088 1.842
C 0.468 -1.213 -0.005
C 0.227 -1.611 -1.458
Cl 1.197 -3.064 -1.840
C -1.250 -1.886 -1.670
C -1.992 -0.561 -1.568
Cl -3.748 -0.887 -1.141
N -1.327 0.324 -0.679
H -3.403 0.523 1.310
H -2.282 1.082 2.595
H -3.458 -0.198 2.921
H 0.412 0.772 2.122
H -0.364 1.921 1.014
H 1.234 1.310 -0.754
H 2.535 -0.751 -0.590
H 0.420 -2.121 0.594
H 0.576 -0.839 -2.142
H -1.602 -2.569 -0.898
H -1.437 -2.340 -2.640
H -2.083 -0.078 -2.536
H -1.857 1.159 -0.481

Rotational constants (GHz): 0.318, 0.153, 0.145

## CS[C@@]12C[C@@H](OC(F)(F)F)[C@@H](Br)[C@H]1[C@H](Cl)C[C@@H](Cl)N2, C10H13BrCl2F3NOS

32
CS[C@@]12C[C@@H](OC(F)(F)F)[C@@H](Br)[C@H]1[C@H](Cl)C[C@@H](Cl)N2
C -3.035 0.612 -0.107
S -1.589 0.027 -1.003
C -0.291 0.502 0.227
C -0.286 -0.533 1.354
C 0.491 -1.740 0.793
O -0.416 -2.801 0.493
C 0.013 -4.025 0.826
F -0.846 -4.909 0.362
F 0.103 -4.185 2.156
F 1.226 -4.302 0.334
C 1.297 -1.225 -0.444
Br 0.782 -1.995 -2.146
C 1.112 0.284 -0.351
C 1.391 1.225 -1.495
Cl 3.046 0.970 -2.127
C 1.296 2.642 -0.942
C -0.002 2.914 -0.191
Cl -1.306 3.376 -1.421
N -0.361 1.866 0.700
H -3.081 1.698 -0.093
H -3.896 0.233 -0.653
H -3.070 0.209 0.904
H 0.252 -0.118 2.208
H -1.277 -0.839 1.679
H 1.202 -2.098 1.536
H 2.344 -1.492 -0.360
H 1.781 0.591 0.464
H 0.711 1.058 -2.327
H 2.116 2.775 -0.232
H 1.414 3.375 -1.735
H 0.088 3.832 0.380
H -1.208 2.072 1.209

Rotational constants (GHz): 0.373, 0.174, 0.145